Conformers, computed (gas phase, atoms numbered as in the SMILES, hydrogens last, machine-learned potential, ±0.1 kcal/mol)

**CN([C@@H]1CCCSCC1)[C@H]1NCCCCS1**

conformer: shape | energy above the lowest (kcal/mol)
1: C1-N2-C3-C4 -174°; C1-N2-C10-N11 -65° | 0.00
2: C1-N2-C3-C4 -147°; C1-N2-C10-N11 66° | 1.71
3: C1-N2-C3-C4 66°; C1-N2-C10-N11 64° | 2.24
4: C1-N2-C3-C4 -173°; C1-N2-C10-N11 -55° | 2.36
5: C1-N2-C3-C4 66°; C1-N2-C10-N11 170° | 2.45

**C=Cc1ccc(C2CC2)o1**

1: C1-C2-C3-C4 180°; C5-C6-C7-C8 89° | 0.00
2: C1-C2-C3-C4 180°; C5-C6-C7-C8 -35° | 0.78
3: C1-C2-C3-C4 -1°; C5-C6-C7-C8 20° | 1.41
4: C1-C2-C3-C4 0°; C5-C6-C7-C8 36° | 2.19

**CC(=O)NS(=O)(=O)c1scc(NS(=O)(=O)c2nnno2)c1C(=O)Cl**

1: C1-C2-N4-S5 -15°; C2-N4-S5-O6 171°; N4-S5-C8-S9 113°; C10-C11-N12-S13 -62°; C11-N12-S13-O14 -180°; hydrogen bond N4-H···O23 2.27 Å | 0.00
2: C1-C2-N4-S5 9°; C2-N4-S5-O6 -169°; N4-S5-C8-S9 -108°; C10-C11-N12-S13 58°; C11-N12-S13-O14 -45°; hydrogen bond N12-H···O23 2.04 Å | 0.43
3: C1-C2-N4-S5 -11°; C2-N4-S5-O6 37°; N4-S5-C8-S9 114°; C10-C11-N12-S13 -68°; C11-N12-S13-O14 51°; hydrogen bond N4-H···O23 2.30 Å | 2.44
4: C1-C2-N4-S5 -13°; C2-N4-S5-O6 169°; N4-S5-C8-S9 113°; C10-C11-N12-S13 12°; C11-N12-S13-O14 -46°; hydrogen bond N4-H···O23 2.29 Å | 3.09
5: C1-C2-N4-S5 10°; C2-N4-S5-O6 -35°; N4-S5-C8-S9 -109°; C10-C11-N12-S13 -19°; C11-N12-S13-O14 -180°; hydrogen bond N12-H···O23 1.90 Å | 3.15

**C[S@@](=O)[C@@H]1C(=O)N[C@@H]1[SiH3]**

1: C1-S2-C4-C5 -61° | 0.00
2: C1-S2-C4-C5 17° | 0.82
3: C1-S2-C4-C5 179° | 6.23

**C[S@@](=O)[C@@H]1C(=O)N[C@H]1[SiH3]**

1: C1-S2-C4-C5 -65° | 0.00
2: C1-S2-C4-C5 34° | 1.18
3: C1-S2-C4-C5 170° | 4.44

**C=CCC(N)CC=C**

1: C1-C2-C3-C4 114°; C2-C3-C4-N5 -66°; C3-C4-N5-H15 172°; C3-C4-C6-C7 -68°; C4-C6-C7-C8 119° | 0.00
2: C1-C2-C3-C4 114°; C2-C3-C4-N5 -65°; C3-C4-N5-H15 168°; C3-C4-C6-C7 179°; C4-C6-C7-C8 111° | 0.02
3: C1-C2-C3-C4 112°; C2-C3-C4-N5 -64°; C3-C4-N5-H15 47°; C3-C4-C6-C7 63°; C4-C6-C7-C8 108° | 0.45
4: C1-C2-C3-C4 111°; C2-C3-C4-N5 -176°; C3-C4-N5-H15 66°; C3-C4-C6-C7 -176°; C4-C6-C7-C8 -114° | 0.54
5: C1-C2-C3-C4 -113°; C2-C3-C4-N5 65°; C3-C4-N5-H15 -58°; C3-C4-C6-C7 172°; C4-C6-C7-C8 -13° | 0.59